Computed bond lengths and angles (gas phase, atoms numbered as in the SMILES, hydrogens last)

C(=COc1ccccc1)=CC1CC1:

bond,length (Å)
C1=C2,1.309
C2-O3,1.382
O3-C4,1.383
C4:C5,1.387
C5:C6,1.391
C6:C7,1.391
C7:C8,1.392
C8:C9,1.390
C1=C10,1.311
C10-C11,1.484
C11-C12,1.514
C12-C13,1.501
C9:C4,1.388
C13-C11,1.497

angle,value (degrees)
C2-C1-C10,177.9
C1-C2-O3,125.5
C2-O3-C4,114.9
O3-C4-C5,118.6
O3-C4-C9,120.1
C5-C4-C9,121.2
C4-C5-C6,119.3
C5-C6-C7,120.2
C6-C7-C8,119.9
C7-C8-C9,120.3
C8-C9-C4,119.1
C1-C10-C11,124.7
C10-C11-C12,117.8
C10-C11-C13,120.3

C(=COc1ccccc1)=Cc1ccco1:

bond,length (Å)
C1=C2,1.308
C2-O3,1.374
O3-C4,1.383
C4:C5,1.387
C5:C6,1.391
C6:C7,1.390
C7:C8,1.392
C8:C9,1.390
C1=C10,1.315
C10-C11,1.447
C11:C12,1.363
C12:C13,1.429
C13:C14,1.355
C14:O15,1.360
C9:C4,1.390
O15:C11,1.362

angle,value (degrees)
C2-C1-C10,176.5
C1-C2-O3,126.5
C2-O3-C4,117.6
O3-C4-C5,117.1
O3-C4-C9,121.6
C5-C4-C9,121.2
C4-C5-C6,119.3
C5-C6-C7,120.3
C6-C7-C8,119.7
C7-C8-C9,120.6
C8-C9-C4,118.9
C1-C10-C11,124.5
C10-C11-C12,131.5
C10-C11-O15,118.5

C(=Cc1ccccc1)=Cc1cccs1:

bond,length (Å)
C1=C2,1.312
C2-C3,1.471
C3:C4,1.398
C4:C5,1.387
C5:C6,1.394
C6:C7,1.389
C7:C8,1.391
C1=C9,1.313
C9-C10,1.457
C10:C11,1.372
C11:C12,1.421
C12:C13,1.365
C13:S14,1.714
C8:C3,1.395
S14:C10,1.723

angle,value (degrees)
C2-C1-C9,179.0
C1-C2-C3,125.0
C2-C3-C4,121.7
C2-C3-C8,119.3
C4-C3-C8,118.9
C3-C4-C5,120.4
C4-C5-C6,120.3
C5-C6-C7,119.6
C6-C7-C8,120.1
C7-C8-C3,120.6
C1-C9-C10,124.9
C9-C10-C11,126.8
C9-C10-S14,122.2
C11-C10-S14,111.0

C(=Cc1ccccc1)=Cc1ccncc1:

bond,length (Å)
C1=C2,1.312
C2-C3,1.471
C3:C4,1.398
C4:C5,1.386
C5:C6,1.393
C6:C7,1.389
C7:C8,1.391
C1=C9,1.312
C9-C10,1.470
C10:C11,1.393
C11:C12,1.390
C12:N13,1.334
N13:C14,1.339
C14:C15,1.385
C8:C3,1.395
C15:C10,1.396

angle,value (degrees)
C2-C1-C9,178.7
C1-C2-C3,125.0
C2-C3-C4,121.8
C2-C3-C8,119.3
C4-C3-C8,119.0
C3-C4-C5,120.4
C4-C5-C6,120.3
C5-C6-C7,119.7
C6-C7-C8,120.1
C7-C8-C3,120.6
C1-C9-C10,124.1
C9-C10-C11,120.2
C9-C10-C15,122.5
C11-C10-C15,117.2

C(=Cc1ccco1)=CC1CC1:

bond,length (Å)
C1=C2,1.315
C2-C3,1.448
C3:C4,1.362
C4:C5,1.430
C5:C6,1.355
C6:O7,1.360
C1=C8,1.307
C8-C9,1.486
C9-C10,1.498
C10-C11,1.502
O7:C3,1.361
C11-C9,1.511

angle,value (degrees)
C2-C1-C8,177.8
C1-C2-C3,124.4
C2-C3-C4,131.6
C2-C3-O7,118.3
C4-C3-O7,110.1
C3-C4-C5,106.3
C4-C5-C6,106.0
C5-C6-O7,110.8
C6-O7-C3,106.9
C1-C8-C9,124.0
C8-C9-C10,120.1
C8-C9-C11,118.4
C10-C9-C11,59.9
C9-C10-C11,60.5

C=C(C)C=C=CC(C)(C)C:

bond,length (Å)
C1=C2,1.340
C2-C3,1.498
C2-C4,1.466
C4=C5,1.316
C5=C6,1.307
C6-C7,1.515
C7-C8,1.530
C7-C9,1.530
C7-C10,1.523

angle,value (degrees)
C1-C2-C3,122.3
C1-C2-C4,120.0
C3-C2-C4,117.7
C2-C4-C5,123.7
C4-C5-C6,178.5
C5-C6-C7,125.5
C6-C7-C8,108.5
C6-C7-C9,108.1
C6-C7-C10,111.4
C8-C7-C9,109.3
C8-C7-C10,109.8
C9-C7-C10,109.7